## Bonds broken and formed, computed (isolated molecules, 298.15 K, bond dissociation enthalpies in kcal/mol, machine-learned potential, ±0.5 kcal/mol)

FC(F)(F)c1cc(Cl)no1 + chloromethane (CCl) -> CC(F)(F)F + Clc1cc(Cl)on1; broken C-C in FC(F)(F)c1cc(Cl)no1 110.8, C-Cl in chloromethane (CCl) 83.6; formed C-C in CC(F)(F)F 102.9, C-Cl in Clc1cc(Cl)on1 99.2; ΔH 194.4 - 202.1 = -7.7 kcal/mol